## Computed enthalpies of isomers (gas phase, 298.15 K)

### C5H7BF2O4 (±0.2 kcal/mol)

isomer: enthalpy above the lowest of these (kcal/mol)
O=C(/C=C/[C@@H](O)B(O)O)C(F)F: 2.0
O=C(/C=C\[C@@H](O)B(O)O)C(F)F: 0.0

### C16H21N (±0.7 kcal/mol)

C=C[C@@H](N/C=C/C1CCC1)c1ccc(C)cc1: 11.1
C=C[C@H](C[C@H](C=C)C(=C)C)c1ccc(N)cc1: 0.0

### C6H9NO4 (±0.2 kcal/mol)

C=C(CO/C=C\CO)[N+](=O)[O-]: 1.1
C=C(CO/C=C/CO)[N+](=O)[O-]: 0.0

### C12H20N2O3S3 (±0.9 kcal/mol)

CCOC[C@@](c1cnsn1)(C1CCSCC1)S(C)(=O)=O: 24.7
CS(=O)(=O)[C@@]12CC[C@@H](C(=O)N[C@H]3NCCS3)[C@@H]1CCS2: 0.0

### C12H11ClN2O3 (±0.3 kcal/mol)

CC(=O)N[C@@H]1C(=O)NC(=O)[C@H]1c1ccc(Cl)cc1: 0.5
CC(=O)N[C@@H]1C(=O)NC(=O)[C@@H]1c1ccc(Cl)cc1: 0.0

### C11H13NO3S (±0.7 kcal/mol)

O=CCNS(=O)(=O)c1cccc(C2CC2)c1: 50.8
O=Cc1cccc(S(=O)(=O)NCC2CC2)c1: 48.8
C=CCNS(=O)(=O)c1cccc(C(C)=O)c1: 37.6
COC(=O)c1cccc(NC(=O)CSC)c1: 0.0